**Reaction enthalpies from bond strengths (computed, gas phase, 298.15 K, bond dissociation enthalpies in kJ/mol, from a machine-learned potential, ±3 kJ/mol)**

CC(=O)NC1CC(Cc2ccccc2)C(=O)O1 + [H][H] → Cc1ccccc1 + CC(=O)NC1CCC(=O)O1: ΔH -28 kJ/mol
  broken: C-C in CC(=O)NC1CC(Cc2ccccc2)C(=O)O1 310, H-H in [H][H] 435
  formed: C-H in Cc1ccccc1 375, C-H in CC(=O)NC1CCC(=O)O1 398

C#CN1CCOC(Cc2ccccc2)C1 + [H][H] → C#CN1CCOC(C)C1 + c1ccccc1: ΔH -31 kJ/mol
  broken: C-C in C#CN1CCOC(Cc2ccccc2)C1 436, H-H in [H][H] 435
  formed: C-H in C#CN1CCOC(C)C1 431, C-H in c1ccccc1 471